**Calculated proton affinities (gas phase, 298.15 K, from a machine-learned potential, ±0.02 eV)**

O=C1CC([N+](=O)[O-])CCN1Cl

ion formed: atom; proton affinity (eV)
O=[N+]([O-])C1CCN(Cl)C(=[OH+])C1: O; 8.971

C#CNC(=S)NN

C#CNC(=[SH+])NN: S; 9.281
C#CNC(=S)N[NH3+]: N; 8.878

CN(C)CC=Cc1cccc(C(F)(F)F)c1

C[NH+](C)CC=Cc1cccc(C(F)(F)F)c1: N; 9.960

NC(Cl)C(=O)OCC(F)(F)F

[NH3+]C(Cl)C(=O)OCC(F)(F)F: N; 8.680
NC(Cl)C(=[OH+])OCC(F)(F)F: O; 8.238

COC1CCN(C(F)(F)F)C(=O)C1

COC1CCN(C(F)(F)F)C(=[OH+])C1: O; 9.019
C[OH+]C1CCN(C(F)(F)F)C(=O)C1: O; 8.243

C=C(C)CC=S

C=C(C)CC=[SH+]: S; 8.577

CCC1CC(C(C)=O)OC1=O

CCC1CC(C(C)=O)OC1=[OH+]: O; 8.767
CCC1CC(C(C)=[OH+])OC1=O: O; 8.542
CCC1CC(C(C)=O)[OH+]C1=O: O; 8.279

COC(O)C(=O)Cc1cccs1

COC(O)C(=[OH+])Cc1cccs1: O; 8.633
C[OH+]C(O)C(=O)Cc1cccs1: O; 8.489
COC([OH2+])C(=O)Cc1cccs1: O; 8.395

OCCPCCO

OCC[PH2+]CCO: P; 9.771
OCCPCC[OH2+]: O; 9.041

CS(=O)(=O)NC(=O)NC1CC1

CS(=O)(=O)NC(=[OH+])NC1CC1: O; 9.207

CS(=O)(=O)c1ccc(C2CC2)cc1Br

CS(=O)(=[OH+])c1ccc(C2CC2)cc1Br: O; 8.721

O=C1CC(Br)CN1C(F)(F)F

[OH+]=C1CC(Br)CN1C(F)(F)F: O; 8.595